Geometry (calculated, gas phase, Å, at the energy minimum)

30
C7H14BF2NO4S
C -0.0101 0.5728 0.5732
O -1.3498 -1.5695 -2.4455
C -0.2817 0.2469 -0.9001
H -0.9625 -0.5960 2.7559
S -1.3269 -1.1841 -1.0740
H 2.7435 2.6017 -0.1051
H 2.7648 0.8892 0.2838
H 1.5615 -0.7727 -1.3055
H 0.5758 -0.2563 0.9844
H 1.0986 2.0595 1.6836
C 1.8568 1.3349 -1.6108
C 0.8695 1.8378 0.6395
H 0.7586 -0.1497 -2.7464
H 1.3255 2.1663 -2.0824
O -2.5291 -0.9501 -0.3371
C 2.1571 1.6836 -0.1595
C 1.0007 0.0761 -1.7094
H -2.8979 1.9015 1.6654
H 0.0278 -3.0030 -0.8354
H -1.9598 -2.5236 1.2259
F -0.1162 -2.5151 1.9854
H 0.2958 2.6860 0.2575
N -0.5293 -2.3852 -0.2666
C -0.9683 -2.8839 0.9743
F -0.9344 -4.2304 0.9483
H -0.9048 1.0322 -1.3424
H 2.7806 1.1896 -2.1713
O -2.1322 1.8345 1.0912
B -1.3169 0.8058 1.4439
O -1.5965 0.1012 2.5794

Structure: O=S(=O)(NC(F)F)[C@@H]1CCCC[C@H]1B(O)O

29
C12H14O3
C -0.9801 0.7115 -2.0954
H 0.6665 -2.1161 2.2841
H -3.0725 0.4419 -2.3826
C 0.0060 0.4295 1.5175
H 1.9267 1.0258 4.0104
H -2.2260 1.0579 -3.7900
H -1.1339 -1.1783 -4.1140
H -1.9773 -1.7916 -2.6953
C 1.5360 -2.0093 2.9326
C -2.1539 0.3499 -2.9632
C 1.2506 1.2996 -0.4907
H 0.1999 1.4945 -3.7055
C 1.2766 1.5692 -1.8528
H 1.7577 -2.9591 3.4078
O -0.9711 -0.0277 2.0579
C 1.0908 0.4717 3.5901
C 0.1719 1.2764 -2.6451
H 2.1001 1.5277 0.1345
H 2.3708 -1.6868 2.3115
O 1.1539 -1.2605 5.1676
H -1.8753 0.0139 -0.2642
C -2.0352 -1.0715 -3.5109
C 0.1053 0.7359 0.0695
C 1.2446 -0.9882 3.9934
H -2.8938 -1.3250 -4.1307
C -0.9991 0.4457 -0.7298
H 0.1583 0.8437 4.0071
O 1.1456 0.7068 2.1832
H 2.1567 2.0123 -2.2969

Structure: CCc1cccc(C(=O)OCC(C)=O)c1

20
C6H12NP
H -0.7615 -2.0288 0.6160
C 0.3220 -1.0903 2.0625
H -2.4383 1.2038 -0.5746
H 1.0566 1.2151 -2.2802
N -0.4319 -2.2073 1.5563
H 0.6486 -1.2873 3.0791
C -1.6904 1.1753 -1.3657
H 2.2502 0.1367 1.6223
H -0.1724 1.1039 2.5662
H 0.3528 -0.0505 -3.3065
P -0.5229 -0.2028 -1.0440
H 0.1628 -3.0255 1.5146
H -2.2031 1.0086 -2.3123
H 1.6181 -0.4637 -2.1479
C 0.3428 0.5310 0.3990
C 1.2770 -0.2044 1.3109
C 0.7472 0.1688 -2.3151
H 0.6678 1.5531 0.1915
H -1.1772 2.1381 -1.4049
C -0.0482 0.3262 1.8328

Structure: CP(C)[C@@H]1[C@@H]2[C@H](N)[C@@H]21

20
C8H11N
H -1.7465 0.9217 -0.0552
C 0.1020 -0.1523 -1.5918
C -0.1484 -1.8348 0.4056
H 1.6838 -1.3332 1.3851
H -0.2328 1.7422 0.3558
C 0.0081 -0.9759 -0.5686
H 1.2866 2.3716 -1.7000
C -0.2849 -1.6157 3.9067
H 1.2525 -3.0346 1.4925
C 0.2417 -1.7995 2.8382
C 0.8503 -2.0198 1.5256
H -1.4742 2.5849 -0.6013
H -0.1464 2.9980 -2.5400
C -0.9998 1.6227 -0.4214
H 0.7869 1.6811 -3.2564
H 0.6166 -0.4732 -2.4897
N -0.4419 1.1332 -1.6636
H -0.7421 -1.4525 4.8505
H -1.0345 -2.4611 0.4471
C 0.4227 2.0971 -2.3192

Structure: C#CCC=C=CN(C)C

16
C5H8O2S
O -2.5268 0.4167 -0.4170
H -1.2185 0.4915 2.0166
H -1.2626 0.5926 -3.0080
C 1.3519 -0.1912 0.1767
S -1.1056 0.7593 -0.6698
H 1.9531 -0.4566 -0.6748
H 2.7469 0.8856 1.4729
O 0.8301 0.7008 2.2012
H -0.4973 -1.4054 0.0730
C -0.6865 0.0485 -2.2643
H -0.9751 -1.0013 -2.2628
C -0.3191 -0.0835 1.8132
C -0.1213 -0.4159 0.3331
H -0.3200 -0.9937 2.4127
C 1.7730 0.4810 1.2515
H 0.3778 0.1716 -2.4544

Structure: C[S@@](=O)[C@H]1C=COC1